Conformers (calculated, isolated molecules, atoms numbered as in the SMILES, hydrogens last, ±0.4 kJ/mol)

**C1NC[C@H]2OCC[C@@H]2N1**

conformer: shape | energy above the lowest (kJ/mol)
1: O5 on C4 equatorial; C7 on C8 equatorial | 0.00
2: O5 on C4 equatorial; C7 on C8 equatorial | 12.64
3: differs in other angles | 23.03
4: differs in other angles | 28.46

**C1NC[C@H]2SCC[C@H]2N1**

1: S5 on C4 axial; C7 on C8 equatorial | 0.00
2: S5 on C4 axial; C7 on C8 equatorial | 3.46
3: S5 on C4 equatorial; C7 on C8 axial | 14.02
4: differs in other angles | 28.76

**C1NC[C@H]2SCS[C@H]2O1**

1: S5 on C4 axial; S7 on C8 equatorial | 0.00
2: differs in other angles | 25.72

**C1NC[C@H]2SCS[C@@H]2O1**

1: S5 on C4 equatorial; S7 on C8 equatorial | 0.00
2: S5 on C4 equatorial; S7 on C8 equatorial | 15.84
3: differs in other angles | 25.49

**C1NCc2[nH]c(S[C@]34CC[C@H]3SCN4)nc2O1**

1: N5-C6-S7-C8 106°; C6-S7-C8-C9 69° | 0.00
2: N5-C6-S7-C8 42°; C6-S7-C8-C9 156°; hydrogen bond N5-H···N14 2.15 Å | 1.35
3: N5-C6-S7-C8 -50°; C6-S7-C8-C9 -66°; hydrogen bond N5-H···N14 2.22 Å | 1.53
4: N5-C6-S7-C8 128°; C6-S7-C8-C9 -69°; hydrogen bond N14-H···N15 2.20 Å | 1.75
5: N5-C6-S7-C8 -116°; C6-S7-C8-C9 43° | 2.81

**C1NCc2[nH]c(S[C@]34CC[C@@H]3SCN4)nc2O1**

1: N5-C6-S7-C8 -109°; C6-S7-C8-C9 -174°; hydrogen bond N14-H···N15 2.24 Å | 0.00
2: N5-C6-S7-C8 125°; C6-S7-C8-C9 -75°; hydrogen bond N14-H···N15 2.24 Å | 4.00
3: N5-C6-S7-C8 122°; C6-S7-C8-C9 -76°; hydrogen bond N14-H···N15 2.23 Å | 4.49
4: N5-C6-S7-C8 -53°; C6-S7-C8-C9 -69°; hydrogen bond N5-H···N14 2.26 Å | 7.02